## Torsional profiles, calculated (gas phase, the rest relaxed at each angle, atoms numbered as in the SMILES, hydrogens last, ±0.1 kcal/mol)

### C/[N+]([O-])=C/c1cccs1

| N2-C4-C5-C6 angle (degrees) | torsional energy (kcal/mol) |
| --- | --- |
| -150 | 2.0 |
| -120 | 7.3 |
| -90 | 10.5 |
| -60 | 7.1 |
| -30 | 2.9 |
| 0 | 2.8 |
| 30 | 2.9 |
| 60 | 7.1 |
| 90 | 10.5 |
| 120 | 7.3 |
| 150 | 2.0 |
| 180 | 1.0 |

### C#CCC[S@@](C)=O

| C2-C3-C4-S5 angle (degrees) | torsional energy (kcal/mol) |
| --- | --- |
| -150 | 1.5 |
| -120 | 2.8 |
| -90 | 1.0 |
| -60 | 0.3 |
| -30 | 3.2 |
| 0 | 5.9 |
| 30 | 4.8 |
| 60 | 3.4 |
| 90 | 3.4 |
| 120 | 3.7 |
| 150 | 1.4 |
| 180 | 0.0 |

### COc1ccc(C2=NNCC2)cc1

| C1-O2-C3-C4 angle (degrees) | torsional energy (kcal/mol) |
| --- | --- |
| -150 | 1.2 |
| -120 | 3.0 |
| -90 | 3.3 |
| -60 | 2.8 |
| -30 | 1.2 |
| 0 | 0.2 |
| 30 | 1.2 |
| 60 | 2.8 |
| 90 | 3.3 |
| 120 | 3.0 |
| 150 | 1.2 |
| 180 | 0.0 |

### c1ccc(-c2ccco2)cc1

| C3-C4-C5-C6 angle (degrees) | torsional energy (kcal/mol) |
| --- | --- |
| -150 | 0.5 |
| -120 | 2.5 |
| -90 | 4.3 |
| -60 | 2.6 |
| -30 | 0.5 |
| 0 | 0.0 |
| 30 | 0.5 |
| 60 | 2.6 |
| 90 | 4.3 |
| 120 | 2.5 |
| 150 | 0.5 |
| 180 | 0.0 |